# Proton affinities (calculated, isolated molecules, 298.15 K, from a machine-learned potential, ±2 kJ/mol)

## NC1CCCCO1

ion formed: atom, proton affinity (kJ/mol)
- [NH3+]C1CCCCO1: N, 911.3

## NCC1CCCC(C(=O)O)O1

- [NH3+]CC1CCCC(C(=O)O)O1: N, 955.3

## NCC1CCCC(C(F)(F)F)O1

- [NH3+]CC1CCCC(C(F)(F)F)O1: N, 927.6

## NCC1CCCC(CO)O1

- [NH3+]CC1CCCC(CO)O1: N, 953.4

## NCC1CCCC(Cc2ccccc2)O1

- [NH3+]CC1CCCC(Cc2ccccc2)O1: N, 977.8

## NCC1CCCC(Cl)O1

- [NH3+]CC1CCCC(Cl)O1: N, 932.9

## NCC1CCCC(F)O1

- [NH3+]CC1CCCC(F)O1: N, 934.5

## NCC1CCCC(N)O1

- NC1CCCC(C[NH3+])O1: N, 947.2
- NCC1CCCC([NH3+])O1: N, 913.7

## NCC1CCCC(O)O1

- [NH3+]CC1CCCC(O)O1: N, 942.3